Calculated positions (pm), relaxed molecules. Atoms in the order of the SMILES, hydrogens last

N/C=C\[C@H](N)C=O

atom x y z
N1 -56.5 169.4 -126.6
C2 -40.3 164.5 10.3
C3 -20.3 52.5 81.6
C4 -11.2 -83.5 17.6
N5 -15.1 -186.8 120.0
C6 122.9 -85.5 -51.8
O7 137.8 -55.6 -168.3
H8 -48.2 260.5 -167.9
H9 -10.0 97.3 -179.8
H10 -49.8 259.3 61.5
H11 -7.1 58.7 188.6
H12 -88.3 -92.7 -59.8
H13 -92.5 -169.8 182.8
H14 -29.8 -277.9 78.6
H15 208.4 -110.4 13.3

Double bonds: C2=C3, C6=O7

N#CC[C@H]1C=CCC[C@@H]1C=O

atom x y z
N1 163.2 218.8 206.6
C2 86.4 220.6 120.2
C3 -12.3 218.0 12.1
C4 -24.5 78.5 -51.3
C5 104.4 39.6 -118.6
C6 160.8 -80.8 -108.6
C7 99.1 -194.3 -32.5
C8 -48.2 -168.1 -4.8
C9 -67.4 -26.4 50.5
C10 -210.4 -9.8 94.8
O11 -287.2 72.6 51.1
H12 17.7 290.7 -63.4
H13 -108.7 249.4 51.8
H14 -103.6 87.4 -126.3
H15 153.5 116.8 -176.7
H16 255.7 -98.7 -157.6
H17 153.0 -208.7 61.6
H18 110.6 -287.0 -88.9
H19 -105.2 -177.4 -97.6
H20 -87.8 -241.7 65.4
H21 -5.2 -18.0 140.6
H22 -243.7 -81.8 171.8

Double bonds: C5=C6, C10=O11
Triple bond: N1#C2

O=C(CCCl)C(=O)Cc1ccco1

atom x y z
O1 92.2 -122.3 -187.5
C2 -18.3 -83.3 -157.7
C3 -100.1 9.6 -243.9
C4 -158.6 126.2 -166.7
Cl5 -29.5 215.1 -80.5
C6 -85.0 -138.0 -30.6
O7 -205.6 -146.6 -26.5
C8 7.5 -180.8 80.9
C9 73.8 -61.2 139.3
C10 199.0 -9.8 130.6
C11 197.7 112.1 205.5
C12 71.6 125.5 253.1
O13 -5.8 20.8 213.9
H14 -35.9 44.0 -324.6
H15 -183.0 -47.8 -286.3
H16 -206.8 196.7 -233.6
H17 -229.4 93.0 -91.5
H18 84.3 -246.0 39.8
H19 -51.3 -233.9 155.4
H20 281.0 -53.3 76.2
H21 279.4 180.2 221.4
H22 23.1 199.6 313.6

Double bonds: O1=C2, C6=O7
Aromatic bonds: C9:C10, C9:O13, C10:C11, C11:C12, C12:O13

N#Cc1ccc(N(C(=O)O)c2ccncc2)cc1

atom x y z
N1 285.5 211.5 -470.6
C2 220.3 164.8 -387.1
C3 139.7 107.1 -283.5
C4 194.0 10.0 -199.1
C5 115.7 -45.6 -99.2
C6 -16.2 -4.3 -83.2
N7 -94.0 -60.9 22.5
C8 -207.5 -134.0 -4.3
O9 -282.8 -179.8 77.7
O10 -225.3 -149.0 -137.2
C11 -49.9 -40.2 155.9
C12 19.6 76.4 187.0
C13 65.7 93.9 316.7
N14 47.6 5.8 415.2
C15 -19.7 -105.1 383.4
C16 -70.1 -133.5 257.2
C17 -70.2 93.3 -166.4
C18 7.4 148.5 -267.1
H19 296.4 -21.6 -212.5
H20 156.3 -120.7 -33.0
H21 -306.2 -200.6 -145.7
H22 38.2 152.1 112.3
H23 119.8 184.0 342.5
H24 -34.2 -176.5 463.5
H25 -124.3 -224.8 239.4
H26 -172.4 125.0 -152.2
H27 -33.6 224.1 -332.4

Double bond: C8=O9
Triple bond: N1#C2
Aromatic bonds: C3:C4, C3:C18, C4:C5, C5:C6, C6:C17, C11:C12, C11:C16, C12:C13, C13:N14, N14:C15, C15:C16, C17:C18